# Computed tautomeric equilibria (gas phase, 298.15 K, ±0.02 eV)

tautomer A: tautomer B, ΔH (A to B) (eV), ΔG (A to B) (eV)
- CCC1=C(O)OC(Br)C1: CCC1CC(Br)OC1=O, -1.006, -0.974
- C=C(O)NCC(=O)OCCc1ccccc1: CC(=O)NCC(=O)OCCc1ccccc1, -1.148, -1.212
- C=C(O)NC=C(O)OCCc1ccccc1: CC(=O)NCC(=O)OCCc1ccccc1, -2.209, -2.205
- CC(O)=NCC(=O)OCCc1ccccc1: CC(=O)NCC(=O)OCCc1ccccc1, -0.586, -0.638
- CC(=O)NC=C(O)OCCc1ccccc1: CC(=O)NCC(=O)OCCc1ccccc1, -0.956, -0.998
- NC(=C(O)NC[N+](=O)[O-])C1CCC1: NC(C(=O)NC[N+](=O)[O-])C1CCC1, -0.982, -0.998
- NC(=C(O)NC=[N+]([O-])O)C1CCC1: NC(C(=O)NC[N+](=O)[O-])C1CCC1, -1.622, -1.584
- N=C(C1CCC1)C(O)NC[N+](=O)[O-]: NC(C(=O)NC[N+](=O)[O-])C1CCC1, -0.884, -0.904
- NC(=C1CCC1)C(O)NC=[N+]([O-])O: NC(C(=O)NC[N+](=O)[O-])C1CCC1, -1.427, -1.414